Computed positions (Å), relaxed molecules. Atoms in the order of the SMILES, hydrogens last

Positions:
C1 0.293 1.356 -0.939
N2 0.017 0.377 0.096
C3 0.209 0.809 1.400
C4 0.765 1.969 1.790
S5 0.898 2.344 3.506
C6 -1.215 -0.391 -0.118
C7 -1.116 -1.398 -1.255
C8 -0.016 -2.427 -1.051
O9 1.281 -1.875 -1.190
H10 1.323 1.696 -0.857
H11 -0.371 2.225 -0.859
H12 0.166 0.897 -1.914
H13 -0.108 0.100 2.155
H14 1.076 2.727 1.087
H15 2.231 2.272 3.618
H16 -1.421 -0.929 0.808
H17 -2.056 0.293 -0.288
H18 -2.078 -1.914 -1.318
H19 -0.965 -0.900 -2.213
H20 -0.133 -2.899 -0.068
H21 -0.094 -3.211 -1.802
H22 1.312 -1.120 -0.592

Bonds of each atom but hydrogen, with their lengths:
C1: N2 1.451, H10 1.088, H11 1.097, H12 1.085
N2: C1 1.451, C3 1.387, C6 1.467
C3: N2 1.387, C4 1.344, H13 1.083
C4: C3 1.344, S5 1.762, H14 1.080
S5: C4 1.762, H15 1.340
C6: N2 1.467, C7 1.522, H16 1.091, H17 1.097
C7: C6 1.522, C8 1.520, H18 1.093, H19 1.090
C8: C7 1.520, O9 1.416, H20 1.097, H21 1.088
O9: C8 1.416, H22 0.964

Double bond: C3=C4

SMILES: CN(/C=C/S)CCCO


Positions:
C1 -0.820 -1.600 2.634
O2 -0.720 -1.092 1.322
C3 0.391 -0.245 1.193
C4 0.397 0.407 -0.180
O5 -0.771 1.147 -0.295
C6 -0.825 1.988 -1.439
O7 0.568 -0.503 -1.246
C8 -0.515 -1.393 -1.524
C9 1.646 1.329 -0.239
O10 1.821 2.198 0.567
O11 2.491 1.090 -1.243
H12 -1.705 -2.227 2.670
H13 0.059 -2.199 2.894
H14 -0.921 -0.790 3.361
H15 0.367 0.558 1.935
H16 1.326 -0.806 1.317
H17 -1.805 2.453 -1.425
H18 -0.706 1.415 -2.359
H19 -0.059 2.764 -1.389
H20 -0.390 -1.703 -2.557
H21 -0.481 -2.254 -0.863
H22 -1.467 -0.884 -1.398
H23 2.121 0.342 -1.737

Bonds of each atom but hydrogen, with their lengths:
C1: O2 1.410, H12 1.085, H13 1.095, H14 1.093
O2: C1 1.410, C3 1.403
C3: O2 1.403, C4 1.520, H15 1.094, H16 1.097
C4: C3 1.520, O5 1.387, O7 1.412, C9 1.554
O5: C4 1.387, C6 1.421
C6: O5 1.421, H17 1.085, H18 1.090, H19 1.092
O7: C4 1.412, C8 1.429
C8: O7 1.429, H20 1.086, H21 1.086, H22 1.087
C9: C4 1.554, O10 1.198, O11 1.334
O10: C9 1.198
O11: C9 1.334, H23 0.970

Double bond: C9=O10

SMILES: COCC(OC)(OC)C(=O)O


Positions:
C1 2.209 -1.724 0.347
C2 1.133 -1.637 -0.433
C3 0.788 -0.443 -1.275
C4 -0.647 0.003 -1.031
O5 -1.535 -0.369 -1.784
N6 -0.896 0.803 0.044
C7 -2.268 1.164 0.336
C8 0.057 1.129 1.080
H9 2.917 -0.908 0.422
H10 2.417 -2.615 0.920
H11 0.443 -2.471 -0.493
H12 0.813 -0.720 -2.328
H13 1.509 0.357 -1.116
H14 -2.317 2.221 0.598
H15 -2.654 0.579 1.174
H16 -2.876 0.969 -0.540
H17 1.069 0.901 0.773
H18 -0.007 2.193 1.310
H19 -0.155 0.567 1.994

Bonds of each atom but hydrogen, with their lengths:
C1: C2 1.332, H9 1.083, H10 1.080
C2: C1 1.332, C3 1.501, H11 1.084
C3: C2 1.501, C4 1.522, H12 1.089, H13 1.089
C4: C3 1.522, O5 1.222, N6 1.363
O5: C4 1.222
N6: C4 1.363, C7 1.448, C8 1.445
C7: N6 1.448, H14 1.090, H15 1.092, H16 1.084
C8: N6 1.445, H17 1.082, H18 1.090, H19 1.094

Double bonds: C1=C2, C4=O5

SMILES: C=CCC(=O)N(C)C


Positions:
C1 0.169 -2.111 -0.289
N2 0.590 -1.012 0.559
C3 1.966 -0.562 0.402
C4 2.244 0.088 -0.952
C5 1.362 1.282 -1.269
O6 0.074 0.808 -1.650
C7 -0.298 -0.135 1.089
O8 0.040 0.887 1.671
C9 -1.775 -0.475 0.951
C10 -2.625 0.752 1.271
C11 -2.431 1.784 0.253
N12 -2.253 2.548 -0.596
H13 -0.138 -1.765 -1.278
H14 1.010 -2.794 -0.401
H15 -0.645 -2.666 0.172
H16 2.619 -1.425 0.539
H17 2.162 0.146 1.202
H18 2.140 -0.640 -1.759
H19 3.287 0.412 -0.952
H20 1.804 1.853 -2.090
H21 1.284 1.934 -0.395
H22 -0.546 1.542 -1.597
H23 -2.028 -1.282 1.641
H24 -1.991 -0.823 -0.058
H25 -2.339 1.166 2.236
H26 -3.682 0.490 1.297

Bonds of each atom but hydrogen, with their lengths:
C1: N2 1.451, H13 1.092, H14 1.089, H15 1.088
N2: C1 1.451, C3 1.456, C7 1.356
C3: N2 1.456, C4 1.527, H16 1.091, H17 1.086
C4: C3 1.527, C5 1.518, H18 1.092, H19 1.092
C5: C4 1.518, O6 1.424, H20 1.093, H21 1.093
O6: C5 1.424, H22 0.962
C7: N2 1.356, O8 1.224, C9 1.522
O8: C7 1.224
C9: C7 1.522, C10 1.527, H23 1.091, H24 1.089
C10: C9 1.527, C11 1.463, H25 1.088, H26 1.089
C11: C10 1.463, N12 1.156
N12: C11 1.156

Double bond: C7=O8
Triple bond: C11#N12

SMILES: CN(CCCO)C(=O)CCC#N


Positions:
C1 1.759 4.653 4.176
O2 1.229 4.514 2.873
C3 1.006 3.249 2.431
C4 1.253 2.098 3.170
C5 0.982 0.854 2.605
C6 0.472 0.723 1.314
C7 0.226 -0.611 0.778
C8 -0.219 -0.918 -0.456
C9 -0.419 -2.273 -0.902
C10 -0.861 -2.604 -2.135
C11 -1.053 -3.971 -2.561
C12 -1.518 -4.353 -3.770
Si13 -2.024 -3.220 -5.152
C14 0.229 1.902 0.590
C15 0.490 3.142 1.135
H16 2.736 4.172 4.256
H17 1.085 4.233 4.924
H18 1.865 5.719 4.344
H19 1.650 2.150 4.173
H20 1.178 -0.038 3.185
H21 0.436 -1.431 1.458
H22 -0.438 -0.134 -1.172
H23 -0.198 -3.067 -0.193
H24 -1.083 -1.811 -2.841
H25 -0.798 -4.730 -1.826
H26 -1.617 -5.421 -3.938
H27 -3.372 -2.660 -4.922
H28 -1.085 -2.090 -5.298
H29 -2.048 -3.984 -6.414
H30 -0.168 1.849 -0.414
H31 0.305 4.049 0.579

Bonds of each atom but hydrogen, with their lengths:
C1: O2 1.414, H16 1.092, H17 1.091, H18 1.084
O2: C1 1.414, C3 1.358
C3: O2 1.358, C4 1.390, C15 1.399
C4: C3 1.390, C5 1.393, H19 1.080
C5: C4 1.393, C6 1.394, H20 1.082
C6: C5 1.394, C7 1.459, C14 1.405
C7: C6 1.459, C8 1.347, H21 1.086
C8: C7 1.347, C9 1.440, H22 1.084
C9: C8 1.440, C10 1.351, H23 1.087
C10: C9 1.351, C11 1.445, H24 1.085
C11: C10 1.445, C12 1.350, H25 1.087
C12: C11 1.350, Si13 1.857, H26 1.086
Si13: C12 1.857, H27 1.478, H28 1.476, H29 1.475
C14: C6 1.405, C15 1.379, H30 1.081
C15: C3 1.399, C14 1.379, H31 1.080

Double bonds: C7=C8, C9=C10, C11=C12
Aromatic bonds: C3:C4, C3:C15, C4:C5, C5:C6, C6:C14, C14:C15

SMILES: COc1ccc(/C=C/C=C/C=C\[SiH3])cc1


Positions:
O1 0.078 -0.795 2.537
C2 -0.113 0.104 1.738
C3 -1.457 0.311 1.104
B4 -2.005 -1.030 0.449
O5 -2.783 -0.935 -0.662
O6 -1.731 -2.244 0.987
C7 1.025 1.007 1.305
C8 1.260 0.839 -0.168
C9 1.633 -0.304 -0.823
C10 1.705 -0.132 -2.232
C11 1.380 1.135 -2.621
S12 0.988 2.119 -1.278
H13 -2.151 0.560 1.913
H14 -1.458 1.134 0.392
H15 -3.073 -1.799 -0.961
H16 -1.156 -2.148 1.758
H17 1.910 0.738 1.879
H18 0.762 2.042 1.530
H19 1.846 -1.232 -0.311
H20 1.985 -0.913 -2.922
H21 1.354 1.540 -3.617

Bonds of each atom but hydrogen, with their lengths:
O1: C2 1.218
C2: O1 1.218, C3 1.500, C7 1.516
C3: C2 1.500, B4 1.590, H13 1.095, H14 1.088
B4: C3 1.590, O5 1.360, O6 1.356
O5: B4 1.360, H15 0.959
O6: B4 1.356, H16 0.967
C7: C2 1.516, C8 1.501, H17 1.089, H18 1.091
C8: C7 1.501, C9 1.369, S12 1.716
C9: C8 1.369, C10 1.421, H19 1.081
C10: C9 1.421, C11 1.365, H20 1.079
C11: C10 1.365, S12 1.710, H21 1.076
S12: C8 1.716, C11 1.710

Double bond: O1=C2
Aromatic bonds: C8:C9, C8:S12, C9:C10, C10:C11, C11:S12

SMILES: O=C(CB(O)O)Cc1cccs1